Relaxed molecules: calculated positions (Å); atoms in no particular order

{"atoms": ["H", "H", "O", "H", "C", "O", "H", "H", "H", "C", "H", "C", "C", "C", "H", "C", "H", "H", "C", "N", "C", "H", "O"],
 "positions": [[-0.402, -1.543, 3.572], [-0.559, -1.839, -0.657], [-0.815, 0.335, 1.022], [-0.536, -0.573, -2.886], [-0.566, 0.258, -0.321], [2.237, 0.539, -1.745], [-1.644, 1.392, 5.524], [1.011, -1.16, -0.301], [0.76, -1.75, -2.749], [-1.143, 0.516, 3.67], [-1.041, -0.353, 5.59], [-1.284, 0.521, 5.0], [-0.653, -0.668, 2.984], [0.091, -0.987, -0.856], [2.285, 1.51, -4.081], [1.392, 0.91, -3.94], [-1.385, 1.383, 3.075], [1.302, 0.166, -4.73], [1.42, 0.25, -2.59], [-0.461, -0.835, 1.728], [0.371, -0.817, -2.334], [0.508, 1.548, -3.989], [-0.891, 1.199, -0.988]]}

Bonds of each atom but hydrogen, with their lengths:
O3: C5 1.368, N20 1.412
C5: O3 1.368, C14 1.506, O23 1.198
O6: C19 1.210
C10: C12 1.337, C13 1.453, H17 1.079
C12: H7 1.078, C10 1.337, H11 1.082
C13: H1 1.084, C10 1.453, N20 1.282
C14: H2 1.090, C5 1.506, H8 1.088, C21 1.514
C16: H15 1.085, H18 1.089, C19 1.503, H22 1.091
C19: O6 1.210, C16 1.503, C21 1.518
N20: O3 1.412, C13 1.282
C21: H4 1.089, H9 1.093, C14 1.514, C19 1.518
O23: C5 1.198

Double bonds: C5=O23, O6=C19, C10=C12, C13=N20

SMILES: C=C/C=N\OC(=O)CCC(C)=O

Atoms in the order of the SMILES: C12, C10, C13, N20, O3, C5, O23, C14, C21, C19, C16, O6


{"atoms": ["H", "H", "C", "N", "C", "Cl", "H", "H", "C", "H", "H", "H", "C", "H", "H", "C", "O", "H"],
 "positions": [[0.602, -2.233, -0.342], [0.878, -0.652, -2.241], [-1.124, 1.511, 0.548], [0.799, 0.479, -0.53], [1.466, -0.531, -1.334], [-1.044, -0.263, 2.603], [1.326, 0.952, 0.181], [-2.528, 1.506, 2.197], [-0.551, 0.513, -0.439], [2.08, -2.598, -1.242], [-1.734, 2.214, -0.023], [-2.732, 0.173, 1.033], [-2.016, 0.806, 1.546], [-0.346, 2.073, 1.064], [2.174, -1.751, 0.307], [1.59, -1.861, -0.606], [-1.282, -0.192, -1.113], [2.445, -0.145, -1.612]]}

Bonds of each atom but hydrogen, with their lengths:
C3: C9 1.516, H11 1.092, C13 1.513, H14 1.090
N4: C5 1.453, H7 1.003, C9 1.353
C5: H2 1.088, N4 1.453, C16 1.521, H18 1.088
Cl6: C13 1.790
C9: C3 1.516, N4 1.353, O17 1.219
C13: C3 1.513, Cl6 1.790, H8 1.084, H12 1.085
C16: H1 1.088, C5 1.521, H10 1.090, H15 1.089
O17: C9 1.219

Double bond: C9=O17

SMILES: CCNC(=O)CCCl

Atoms in the order of the SMILES: C16, C5, N4, C9, O17, C3, C13, Cl6


{"atoms": ["C", "C", "H", "H", "H", "H", "C", "H", "H", "C", "O", "C", "H", "H", "C", "H", "C", "C", "H", "O"],
 "positions": [[-1.765, -1.097, 2.087], [2.841, 1.398, -2.42], [3.376, 0.452, -2.321], [-1.878, 0.972, 1.587], [-3.769, -0.494, 1.848], [-3.507, -2.249, 2.365], [-1.115, 0.205, 1.732], [2.132, 1.331, -3.246], [-0.772, -1.731, -0.563], [-0.272, 0.079, 0.513], [0.624, 1.101, 0.287], [-0.185, -0.833, -0.481], [-0.48, 0.541, 2.556], [-1.099, -1.916, 2.333], [0.824, -0.363, -1.398], [1.162, -0.83, -2.304], [1.259, 0.805, -0.862], [-3.083, -1.291, 2.101], [3.543, 2.205, -2.599], [2.167, 1.717, -1.213]]}

Bonds of each atom but hydrogen, with their lengths:
C1: C7 1.498, H14 1.084, C18 1.332
C2: H3 1.091, H8 1.091, H19 1.084, O20 1.419
C7: C1 1.498, H4 1.092, C10 1.487, H13 1.093
C10: C7 1.487, O11 1.378, C12 1.352
O11: C10 1.378, C17 1.346
C12: H9 1.076, C10 1.352, C15 1.442
C15: C12 1.442, H16 1.074, C17 1.357
C17: O11 1.346, C15 1.357, O20 1.334
C18: C1 1.332, H5 1.082, H6 1.080
O20: C2 1.419, C17 1.334

Double bond: C1=C18
Aromatic bonds: C10:O11, C10:C12, O11:C17, C12:C15, C15:C17

SMILES: C=CCc1ccc(OC)o1

Atoms in the order of the SMILES: C18, C1, C7, C10, C12, C15, C17, O20, C2, O11


{"atoms": ["C", "C", "O", "C", "H", "C", "H", "H", "H", "C", "C", "C", "C", "H", "H", "C", "H", "O", "H", "H", "O", "C", "C", "H", "C", "C"],
 "positions": [[0.187, -1.036, 1.975], [-0.241, -2.347, 1.857], [-1.109, -4.941, 1.587], [0.618, 1.961, 0.064], [2.682, 2.501, 0.054], [0.234, 4.007, -1.764], [-0.395, -2.948, 2.74], [0.379, -0.59, 2.941], [0.312, -0.204, -1.319], [-0.845, 3.237, -1.339], [0.15, -0.803, -0.436], [-0.485, -2.892, 0.596], [-0.66, 2.214, -0.418], [0.084, 4.804, -2.477], [-0.467, -2.556, -1.511], [1.704, 2.72, -0.348], [-1.427, -5.821, 1.349], [0.843, 1.003, 1.033], [2.345, 4.345, -1.585], [-1.493, 1.616, -0.075], [-1.207, -4.795, -0.645], [0.376, -0.265, 0.83], [1.505, 3.748, -1.263], [-1.837, 3.438, -1.718], [-0.964, -4.28, 0.417], [-0.284, -2.115, -0.543]]}

Bonds of each atom but hydrogen, with their lengths:
C1: C2 1.384, H8 1.081, C22 1.393
C2: C1 1.384, H7 1.079, C12 1.395
O3: H17 0.965, C25 1.352
C4: C13 1.389, C16 1.388, O18 1.381
C6: C10 1.392, H14 1.080, C23 1.391
C10: C6 1.392, C13 1.389, H24 1.081
C11: H9 1.079, C22 1.394, C26 1.386
C12: C2 1.395, C25 1.479, C26 1.393
C13: C4 1.389, C10 1.389, H20 1.081
C16: C4 1.388, H5 1.080, C23 1.391
O18: C4 1.381, C22 1.366
O21: C25 1.205
C22: C1 1.393, C11 1.394, O18 1.366
C23: C6 1.391, C16 1.391, H19 1.080
C25: O3 1.352, C12 1.479, O21 1.205
C26: C11 1.386, C12 1.393, H15 1.079

Double bond: O21=C25
Aromatic bonds: C1:C2, C1:C22, C2:C12, C4:C13, C4:C16, C6:C10, C6:C23, C10:C13, C11:C22, C11:C26, C12:C26, C16:C23

SMILES: O=C(O)c1ccc(Oc2ccccc2)cc1

Atoms in the order of the SMILES: O21, C25, O3, C12, C2, C1, C22, O18, C4, C13, C10, C6, C23, C16, C11, C26


{"atoms": ["H", "H", "C", "H", "C", "H", "C", "H", "H", "N", "C", "C", "O", "H", "H", "N"],
 "positions": [[1.105, -1.387, 0.605], [0.868, -0.778, -1.639], [0.117, -1.007, 0.837], [-0.798, -0.743, -2.24], [-0.603, -0.428, -0.136], [1.994, 1.283, -1.47], [-0.106, -0.282, -1.537], [0.32, -1.669, 2.968], [0.856, 1.811, -0.212], [-2.488, -0.394, 2.879], [-0.284, -1.198, 2.213], [1.026, 1.762, -1.29], [-0.009, 1.07, -1.953], [-1.591, -0.029, 0.071], [1.045, 2.769, -1.697], [-1.454, -0.78, 2.605]]}

Bonds of each atom but hydrogen, with their lengths:
C3: H1 1.084, C5 1.342, C11 1.446
C5: C3 1.342, C7 1.494, H14 1.085
C7: H2 1.098, H4 1.089, C5 1.494, O13 1.418
N10: N16 1.137
C11: C3 1.446, H8 1.075, N16 1.303
C12: H6 1.095, H9 1.092, O13 1.411, H15 1.086
O13: C7 1.418, C12 1.411
N16: N10 1.137, C11 1.303

Double bonds: C3=C5, N10=N16, C11=N16

SMILES: COC/C=C/C=[N+]=[N-]

Atoms in the order of the SMILES: C12, O13, C7, C5, C3, C11, N16, N10


{"atoms": ["H", "C", "O", "C", "H", "H", "C", "C", "H", "H", "C", "H", "H", "S", "F", "H", "H", "C"],
 "positions": [[0.902, -2.964, 0.881], [0.968, -0.176, 0.342], [3.477, -0.761, -0.159], [-2.464, 1.157, -0.413], [1.207, 0.202, 1.33], [2.626, -3.383, 0.661], [-1.595, 2.234, -0.933], [-1.051, 1.233, 0.086], [-1.772, 3.249, -0.614], [-0.223, -0.171, -1.372], [-0.075, 0.24, -0.38], [-0.921, 1.587, 1.099], [-1.241, 2.111, -1.946], [2.12, -1.321, -0.355], [-2.771, 0.136, -1.266], [-3.278, 1.373, 0.261], [2.166, -2.159, 1.873], [1.923, -2.589, 0.904]]}

Bonds of each atom but hydrogen, with their lengths:
C2: H5 1.085, C11 1.335, S14 1.767
O3: S14 1.481
C4: C7 1.478, C8 1.500, F15 1.365, H16 1.079
C7: C4 1.478, C8 1.528, H9 1.079, H13 1.080
C8: C4 1.500, C7 1.528, C11 1.468, H12 1.081
C11: C2 1.335, C8 1.468, H10 1.084
S14: C2 1.767, O3 1.481, C18 1.798
F15: C4 1.365
C18: H1 1.088, H6 1.088, S14 1.798, H17 1.088

Double bonds: C2=C11, O3=S14

SMILES: C[S@](=O)/C=C/[C@H]1C[C@H]1F

Atoms in the order of the SMILES: C18, S14, O3, C2, C11, C8, C7, C4, F15


{"atoms": ["H", "H", "O", "O", "H", "H", "N", "H", "C", "C", "C", "H", "C", "F", "H", "H", "C", "C", "H", "H", "C", "F", "F", "C", "C", "C", "C"],
 "positions": [[1.595, -1.428, -1.069], [-1.935, -2.192, 2.767], [0.864, 2.118, -0.07], [0.742, 0.319, -1.546], [0.155, -1.109, 1.995], [-0.83, 1.179, -0.516], [-4.867, -3.642, 1.579], [1.798, 3.544, -1.249], [-2.424, -2.375, -0.59], [2.885, 3.16, 0.532], [-2.667, -2.527, 0.779], [-3.155, -2.726, -1.304], [0.971, -0.692, -0.566], [3.245, 2.151, 1.328], [-1.054, -1.654, -2.07], [2.607, 1.957, -1.185], [-3.884, -3.144, 1.222], [-1.248, -1.78, -1.014], [1.528, -0.283, 0.278], [-0.107, 2.084, -1.89], [0.094, 1.445, -1.03], [4.001, 3.72, 0.053], [2.264, 4.066, 1.283], [-0.307, -1.327, -0.088], [-0.563, -1.474, 1.273], [-1.735, -2.077, 1.712], [2.029, 2.685, -0.614]]}

Bonds of each atom but hydrogen, with their lengths:
O3: C21 1.403, C27 1.405
O4: C13 1.427, C21 1.398
N7: C17 1.158
C9: C11 1.399, H12 1.080, C18 1.384
C10: F14 1.335, F22 1.337, F23 1.331, C27 1.507
C11: C9 1.399, C17 1.435, C26 1.393
C13: H1 1.088, O4 1.427, H19 1.091, C24 1.505
F14: C10 1.335
C17: N7 1.158, C11 1.435
C18: C9 1.384, H15 1.081, C24 1.396
C21: O3 1.403, O4 1.398, H6 1.090, H20 1.090
F22: C10 1.337
F23: C10 1.331
C24: C13 1.505, C18 1.396, C25 1.393
C25: H5 1.082, C24 1.393, C26 1.389
C26: H2 1.080, C11 1.393, C25 1.389
C27: O3 1.405, H8 1.093, C10 1.507, H16 1.091

Triple bond: N7#C17
Aromatic bonds: C9:C11, C9:C18, C11:C26, C18:C24, C24:C25, C25:C26

SMILES: N#Cc1ccc(COCOCC(F)(F)F)cc1

Atoms in the order of the SMILES: N7, C17, C11, C26, C25, C24, C13, O4, C21, O3, C27, C10, F22, F23, F14, C18, C9


{"atoms": ["C", "C", "C", "N", "C", "C", "H", "H", "C", "H", "O", "H", "H", "H", "C", "H", "C", "H", "C", "H", "C", "C", "C", "H", "H", "H", "H", "O"],
 "positions": [[-0.518, -2.278, -3.546], [-0.233, -1.371, -2.404], [0.494, 2.404, 1.337], [-1.201, -1.697, -4.57], [0.846, 0.942, 1.195], [1.477, 0.245, 2.225], [-1.563, -0.766, -4.501], [1.746, 0.763, 3.136], [0.505, 0.267, 0.027], [0.009, 0.817, -0.763], [-0.165, -3.442, -3.581], [0.728, -2.881, -1.377], [-1.474, -2.274, -5.343], [0.876, 2.783, 2.285], [1.425, -1.771, 0.91], [-1.575, 2.978, 3.291], [-1.772, 2.218, 2.533], [-0.579, -0.347, -2.463], [1.768, -1.107, 2.08], [1.649, -2.822, 0.796], [0.785, -1.093, -0.132], [-1.014, 2.565, 1.281], [0.43, -1.838, -1.34], [0.922, 2.985, 0.522], [-2.837, 2.177, 2.329], [2.262, -1.641, 2.879], [-1.425, 1.265, 2.931], [-1.569, 2.921, 0.264]]}

Bonds of each atom but hydrogen, with their lengths:
C1: C2 1.486, N4 1.361, O11 1.217
C2: C1 1.486, H18 1.082, C23 1.338
C3: C5 1.510, H14 1.090, C22 1.518, H24 1.089
N4: C1 1.361, H7 1.001, H13 1.002
C5: C3 1.510, C6 1.395, C9 1.391
C6: C5 1.395, H8 1.082, C19 1.391
C9: C5 1.391, H10 1.083, C21 1.398
O11: C1 1.217
C15: C19 1.388, H20 1.081, C21 1.398
C17: H16 1.091, C22 1.504, H25 1.085, H27 1.090
C19: C6 1.391, C15 1.388, H26 1.081
C21: C9 1.398, C15 1.398, C23 1.463
C22: C3 1.518, C17 1.504, O28 1.212
C23: C2 1.338, H12 1.085, C21 1.463
O28: C22 1.212

Double bonds: C1=O11, C2=C23, C22=O28
Aromatic bonds: C5:C6, C5:C9, C6:C19, C9:C21, C15:C19, C15:C21

SMILES: CC(=O)Cc1cccc(/C=C/C(N)=O)c1

Atoms in the order of the SMILES: C17, C22, O28, C3, C5, C6, C19, C15, C21, C23, C2, C1, N4, O11, C9